**Calculated enthalpies of homolysis (isolated molecules, 298.15 K, some bonds left out, ±0.02 eV)**

**CCC=CON=O**

| bond | radicals formed | enthalpy of homolysis (eV) |
| --- | --- | --- |
| C-H | CC[C]=CON=O + hydrogen atom, [H] | 4.820 |
| C-C | ethyl radical, [CH2]C + [CH]=CON=O | 4.473 |
| C-H | [CH2]CC=CON=O + hydrogen atom, [H] | 4.412 |
| C-H | C[CH]C=CON=O + hydrogen atom, [H] | 3.659 |
| C-C | methyl radical, [CH3] + [CH2]C=CON=O | 3.206 |
| C-O | [CH]=CCC + [O]N=O | 3.149 |
| N-O | CCC=C[O] + [N]=O | 0.690 |

**CCC=COP(=O)(OC)OC**

| bond | radicals formed | enthalpy of homolysis (eV) |
| --- | --- | --- |
| O-P | CCC=CO[P](=O)OC + methoxy radical, C[O] | 4.878 |
| C-H | CCC=[C]OP(=O)(OC)OC + hydrogen atom, [H] | 4.855 |
| C-H | CC[C]=COP(=O)(OC)OC + hydrogen atom, [H] | 4.835 |
| C-O | [CH]=CCC + COP([O])(=O)OC | 4.520 |
| C-C | ethyl radical, [CH2]C + [CH]=COP(=O)(OC)OC | 4.492 |
| C-H | [CH2]CC=COP(=O)(OC)OC + hydrogen atom, [H] | 4.411 |
| C-H | [CH2]OP(=O)(OC)OC=CCC + hydrogen atom, [H] | 4.337 |
| C-O | CCC=COP([O])(=O)OC + methyl radical, [CH3] | 3.942 |
| O-P | CCC=C[O] + CO[P](=O)OC | 3.765 |
| C-H | C[CH]C=COP(=O)(OC)OC + hydrogen atom, [H] | 3.693 |
| C-C | methyl radical, [CH3] + [CH2]C=COP(=O)(OC)OC | 3.232 |

**CCC=COS(C)(=O)=O**

| bond | radicals formed | enthalpy of homolysis (eV) |
| --- | --- | --- |
| C-H | CCC=[C]OS(C)(=O)=O + hydrogen atom, [H] | 4.895 |
| C-H | CC[C]=COS(C)(=O)=O + hydrogen atom, [H] | 4.821 |
| C-H | [CH2]S(=O)(=O)OC=CCC + hydrogen atom, [H] | 4.548 |
| C-C | ethyl radical, [CH2]C + [CH]=COS(C)(=O)=O | 4.524 |
| C-H | [CH2]CC=COS(C)(=O)=O + hydrogen atom, [H] | 4.414 |
| C-O | [CH]=CCC + CS([O])(=O)=O | 4.325 |
| C-H | C[CH]C=COS(C)(=O)=O + hydrogen atom, [H] | 3.693 |
| C-S | CCC=CO[S](=O)=O + methyl radical, [CH3] | 3.404 |
| C-C | methyl radical, [CH3] + [CH2]C=COS(C)(=O)=O | 3.273 |
| O-S | CCC=C[O] + C[S](=O)=O | 2.374 |